Electron affinities of radicals, calculated (isolated molecules, 298.15 K, ±2 kJ/mol)

{"radical": "[C]#CCC(N)CC(C)C", "anion": "[C-]#CCC(N)CC(C)C", "electron_affinity_kj_per_mol": 297.5}
{"radical": "C#CCC([NH])CC(C)C", "anion": "C#CCC([NH-])CC(C)C", "electron_affinity_kj_per_mol": 116.4}
{"radical": "[C]#CCC(N)CC1CC1", "anion": "[C-]#CCC(N)CC1CC1", "electron_affinity_kj_per_mol": 301.2}
{"radical": "C#CCC([NH])CC1CC1", "anion": "C#CCC([NH-])CC1CC1", "electron_affinity_kj_per_mol": 114.5}
{"radical": "[C]#CCC(N)F", "anion": "[C-]#CCC(N)F", "electron_affinity_kj_per_mol": 304.0}
{"radical": "[C]#CCCC(N)S(C)=O", "anion": "[C-]#CCCC(N)S(C)=O", "electron_affinity_kj_per_mol": 318.2}
{"radical": "C#CCC[C](N)S(C)=O", "anion": "C#CCC[C-](N)S(C)=O", "electron_affinity_kj_per_mol": 127.7}
{"radical": "C#CCCC([NH])S(C)=O", "anion": "C#CCCC([NH-])S(C)=O", "electron_affinity_kj_per_mol": 206.5}
{"radical": "C#CCCC(N)S([CH2])=O", "anion": "C#CCCC(N)S([CH2-])=O", "electron_affinity_kj_per_mol": 188.8}
{"radical": "C=C(C)C[C](N)C(=O)O", "anion": "C=C(C)C[C-](N)C(=O)O", "electron_affinity_kj_per_mol": 111.4}
{"radical": "C=C(C)CC(N)C([O])=O", "anion": "C=C(C)CC(N)C(=O)[O-]", "electron_affinity_kj_per_mol": 357.3}
{"radical": "C=CC(C)[NH]", "anion": "C=CC(C)[NH-]", "electron_affinity_kj_per_mol": 99.0}
{"radical": "C=CC([NH])CCO", "anion": "C=CC([NH-])CCO", "electron_affinity_kj_per_mol": 165.8}
{"radical": "C=CC(N)CC[O]", "anion": "C=CC(N)CC[O-]", "electron_affinity_kj_per_mol": 214.6}
{"radical": "C=CCC([NH])C(F)F", "anion": "C=CCC([NH-])C(F)F", "electron_affinity_kj_per_mol": 144.2}
{"radical": "C=CCC(N)[CH]C(=O)O", "anion": "C=CCC(N)[CH-]C(=O)O", "electron_affinity_kj_per_mol": 189.1}
{"radical": "C=CCC(N)CC([O])=O", "anion": "C=CCC(N)CC(=O)[O-]", "electron_affinity_kj_per_mol": 346.6}
{"radical": "C=CCC([NH])CC1CC1", "anion": "C=CCC([NH-])CC1CC1", "electron_affinity_kj_per_mol": 102.3}
{"radical": "C=CCC([NH])CCC", "anion": "C=CCC([NH-])CCC", "electron_affinity_kj_per_mol": 98.6}